# Isomers, computed (isolated molecules, 298.15 K)

## C4H9NO5 (±0.2 kcal/mol)

isomer: enthalpy above the lowest of these (kcal/mol)
- O=[N+]([O-])C[C@H](O)[C@@H](O)CO: 0.0
- O=[N+]([O-])C[C@H](O)[C@H](O)CO: 0.1

## C8H7NO4 (±0.6 kcal/mol)

- O=C(O)N(C(=O)O)c1ccccc1: 0.0
- CC(=O)NC(=O)C(=O)c1ccco1: 35.5
- C#CC[C@H]1C(=O)NC(=O)[C@@H]1C(=O)O: 36.6
- NC(=O)C(=O)CC(=O)c1ccco1: 40.8
- O=C(O)[C@H]1C(=O)N[C@@H]1c1ccco1: 43.6
- C#C[C@H]1C(=O)NC(=O)[C@@H]1C(=O)OC: 52.0
- O=CN(Oc1ccccc1)C(=O)O: 58.3
- O=C(OC[N+](=O)[O-])c1ccccc1: 89.6
- O=C(C[N+](=O)[O-])c1cccc(O)c1: 97.8
- O=C(CO)c1cccc([N+](=O)[O-])c1: 98.4
- O=Cc1cccc(OC[N+](=O)[O-])c1: 109.6
- O=CCOc1cccc([N+](=O)[O-])c1: 113.8

## C8H11NO (±0.2 kcal/mol)

- C#CC[C@H]1C[C@@H]1NC(C)=O: 0.0
- C#CC[C@H]1C[C@H]1NC(C)=O: 0.4

## C7H11F3 (±0.5 kcal/mol)

- FC(F)[C@@H]1CC[C@H](F)CC1: 0.0
- C=CCC(C)(C)C(F)(F)F: 7.7
- C/C(=C\C(F)(F)F)C(C)C: 9.2
- C=CC(C)(C)CC(F)(F)F: 10.1
- C=CCCCCC(F)(F)F: 10.5

## C10H14F7NO (±0.3 kcal/mol)

- CN[C@H]1C[C@H](C(F)F)C[C@H](F)[C@H](F)[C@H]1OC(F)(F)F: 0.0
- CN[C@H]1C[C@@H](C(F)F)C[C@H](F)[C@H](F)[C@H]1OC(F)(F)F: 1.2
- CN[C@H]1C[C@H](C(F)F)C[C@H](F)[C@@H](F)[C@H]1OC(F)(F)F: 1.2
- CN[C@H]1C[C@H](C(F)F)C[C@H](F)[C@H](F)[C@@H]1OC(F)(F)F: 2.0

## C9H13O2P (±0.5 kcal/mol)

- CP(C)(=O)c1ccc(CO)cc1: 0.0
- CP(C)/C=C/C=C/C=C/C(=O)O: 45.2
- CC#CC(=O)/C=C/[C@H](O)P(C)C: 85.4
- C#CC[C@H](O)/C=C/C(=O)P(C)C: 88.4

## C18H26N2OS (±0.3 kcal/mol)

- C(#C[C@]12NCO[C@H]1NCS2)[C@@]12CCCC[C@@H]1C[C@H]1CCC[C@H]12: 0.0
- C(#C[C@]12NCO[C@H]1NCS2)[C@]12CCCC[C@@H]1C[C@H]1CCC[C@H]12: 0.1
- C(#C[C@]12NCO[C@H]1NCS2)[C@]12CCCC[C@H]1C[C@@H]1CCC[C@H]12: 10.0
- C(#C[C@]12NCO[C@H]1NCS2)[C@@]12CCCC[C@H]1C[C@H]1CCC[C@@H]12: 16.3

## C5H4F3NO3 (±0.5 kcal/mol)

- OCc1ocnc1OC(F)(F)F: 0.0
- OCc1cc(OC(F)(F)F)on1: 24.1
- C#CCN(OC(F)(F)F)C(=O)O: 44.8